Bonds broken and formed (calculated, isolated molecules, 298.15 K, bond dissociation enthalpies in kJ/mol, machine-learned potential, ±2 kJ/mol)

CC(=O)OC1CCC=C1C1CC1 + ClCl -> O=C(CCl)OC1CCC=C1C1CC1 + Cl; broken C-H in CC(=O)OC1CCC=C1C1CC1 413.6, Cl-Cl in ClCl 242.0; formed C-Cl in O=C(CCl)OC1CCC=C1C1CC1 320.5, H-Cl in Cl 431.1; ΔH 655.6 - 751.6 = -96.0 kJ/mol